**Computed conformers (gas phase, atoms numbered as in the SMILES, hydrogens last, from a machine-learned potential, ±0.4 kJ/mol)**

O=C(CC1CC1)C(F)(F)F

{"conformer": "1", "shape": "O1-C2-C3-C4 -7°; C2-C3-C4-C5 -158°; O1-C2-C7-F8 -2°", "relative_energy_kj_per_mol": 0.00}
{"conformer": "2", "shape": "O1-C2-C3-C4 -90°; C2-C3-C4-C5 143°; O1-C2-C7-F8 5°", "relative_energy_kj_per_mol": 2.57}
{"conformer": "3", "shape": "O1-C2-C3-C4 -108°; C2-C3-C4-C5 -160°; O1-C2-C7-F8 -26°", "relative_energy_kj_per_mol": 3.72}
{"conformer": "4", "shape": "O1-C2-C3-C4 70°; C2-C3-C4-C5 -44°; O1-C2-C7-F8 -126°", "relative_energy_kj_per_mol": 7.92}
{"conformer": "5", "shape": "O1-C2-C3-C4 42°; C2-C3-C4-C5 -43°; O1-C2-C7-F8 125°", "relative_energy_kj_per_mol": 9.80}

O=C(CC1CCC1)C(F)F

{"conformer": "1", "shape": "O1-C2-C3-C4 -3°; C2-C3-C4-C5 -175°; O1-C2-C8-F9 -121°", "relative_energy_kj_per_mol": 0.00}
{"conformer": "2", "shape": "O1-C2-C3-C4 -3°; C2-C3-C4-C5 -173°; O1-C2-C8-F9 -122°", "relative_energy_kj_per_mol": 3.14}
{"conformer": "3", "shape": "O1-C2-C3-C4 -83°; C2-C3-C4-C5 65°; O1-C2-C8-F9 129°", "relative_energy_kj_per_mol": 3.35}
{"conformer": "4", "shape": "O1-C2-C3-C4 114°; C2-C3-C4-C5 -167°; O1-C2-C8-F9 -97°", "relative_energy_kj_per_mol": 3.70}
{"conformer": "5", "shape": "O1-C2-C3-C4 0°; C2-C3-C4-C5 -55°; O1-C2-C8-F9 -121°", "relative_energy_kj_per_mol": 6.45}

O=C(CC1CCC1)C1CC1

{"conformer": "1", "shape": "O1-C2-C3-C4 2°; C2-C3-C4-C5 174°; O1-C2-C8-C9 32°", "relative_energy_kj_per_mol": 0.00}
{"conformer": "2", "shape": "O1-C2-C3-C4 106°; C2-C3-C4-C5 -65°; O1-C2-C8-C9 -36°", "relative_energy_kj_per_mol": 2.07}
{"conformer": "3", "shape": "O1-C2-C3-C4 2°; C2-C3-C4-C5 74°; O1-C2-C8-C9 32°", "relative_energy_kj_per_mol": 3.20}
{"conformer": "4", "shape": "O1-C2-C3-C4 -97°; C2-C3-C4-C5 -72°; O1-C2-C8-C9 -29°", "relative_energy_kj_per_mol": 3.29}
{"conformer": "5", "shape": "O1-C2-C3-C4 88°; C2-C3-C4-C5 49°; O1-C2-C8-C9 35°", "relative_energy_kj_per_mol": 5.36}